Geometry of C/N=C(/[SiH3])Cc1ccco1, C7H11NOSi, computed (isolated molecules, Å, at the energy minimum):

Rotational constants (GHz): 1.684, 0.824, 0.641

21
C7H11NOSi
C 1.179 2.260 1.502
N 1.341 1.894 0.097
C 1.183 0.677 -0.262
Si 1.309 0.381 -2.121
C 0.832 -0.490 0.653
C -0.552 -0.955 0.375
C -1.069 -2.037 -0.261
C -2.491 -1.861 -0.268
C -2.724 -0.685 0.359
O -1.554 -0.113 0.757
H 1.205 3.343 1.580
H 1.995 1.857 2.104
H 0.233 1.901 1.910
H 1.725 -1.017 -2.370
H -0.006 0.593 -2.755
H 2.301 1.307 -2.691
H 1.511 -1.316 0.442
H 0.939 -0.224 1.703
H -0.505 -2.856 -0.672
H -3.233 -2.520 -0.681
H -3.617 -0.140 0.600